## Tautomeric equilibria, calculated (gas phase, 298.15 K, ±0.3 to 1 kcal/mol)

tautomer A: tautomer B; ΔH (A to B) (kcal/mol); ΔG (A to B) (kcal/mol); B at equilibrium (%)
CC(O)=NCCO[N+](=O)[O-]: CC(=O)NCCO[N+](=O)[O-]; -12.8; -13.1; >99
C=C(O)NCCO[N+](=O)[O-]: CC(=O)NCCO[N+](=O)[O-]; -25.2; -26.0; >99
OCc1cccc(NC(O)=C2CCC2COc2ccccn2)c1: O=C(Nc1cccc(CO)c1)C1CCC1COc1ccccn1; -27.0; -25.7; >99
OCc1cccc(N=C(O)C2CCC2COc2ccccn2)c1: O=C(Nc1cccc(CO)c1)C1CCC1COc1ccccn1; -15.6; -14.3; >99
NC(O)=CNC(=O)OCCc1ccccc1: NC(=O)CNC(=O)OCCc1ccccc1; -24.0; -23.3; >99
NC(O)=CN=C(O)OCCc1ccccc1: NC(=O)CNC(=O)OCCc1ccccc1; -37.3; -37.5; >99
N=C(O)CN=C(O)OCCc1ccccc1: NC(=O)CNC(=O)OCCc1ccccc1; -31.5; -31.2; >99
NC(=O)CN=C(O)OCCc1ccccc1: NC(=O)CNC(=O)OCCc1ccccc1; -17.9; -18.1; >99
C=NC(O)C=N: C=NC(=O)CN; -9.1; -10.1; >99
C=NC(O)=CN: C=NC(=O)CN; -7.8; -8.4; >99
CC#CCC(O)=C(O)O: CC#CCC(=O)C(O)O; -9.6; -9.0; >99
CC#CCC(O)C(=O)O: CC#CCC(=O)C(O)O; 15.1; 14.7; <1
CC#CC=C(O)C(O)O: CC#CCC(=O)C(O)O; -4.3; -4.5; >99
C=C(O)N1CCN(OC)CC1: CON1CCN(C(C)=O)CC1; -25.1; -25.7; >99
C=C(O)Oc1cccc(CCC2CC2)c1: CC(=O)Oc1cccc(CCC2CC2)c1; -24.8; -25.2; >99
CN(C)CCC(Cl)=C(O)O: CN(C)CCC(Cl)C(=O)O; -20.1; -20.0; >99